**Computed bond strengths of ClCOc1cccc(Br)c1 (gas phase, 298.15 K, from a machine-learned potential, ±2 kJ/mol)**

bond: radicals formed | bond dissociation enthalpy (kJ/mol)
- C-O: [CH2]Cl + [O]c1cccc(Br)c1 | 277.1
- C-Br: ClCOc1c[c]ccc1 + bromine atom ([Br]) | 342.3
- C-Cl: chlorine atom ([Cl]) + [CH2]Oc1cccc(Br)c1 | 345.1
- C-H: Cl[CH]Oc1cccc(Br)c1 + hydrogen atom ([H]) | 405.5
- C-O: [O]CCl + Brc1c[c]ccc1 | 417.1
- C-H: ClCOc1c[c]cc(Br)c1 + hydrogen atom ([H]) | 472.5
- C-H: ClCOc1[c]ccc(Br)c1 + hydrogen atom ([H]) | 475.3
- C-H: ClCOc1[c]c(Br)ccc1 + hydrogen atom ([H]) | 477.6
- C-H: ClCOc1cc[c]c(Br)c1 + hydrogen atom ([H]) | 481.3